Bond dissociation enthalpy by substituent (computed, isolated molecules, 298.15 K, from a machine-learned potential, ±3 kJ/mol):

| substituent | molecule | product | bond dissociation enthalpy (kJ/mol) |
| --- | --- | --- | --- |
| dimethylamino | CN(C)c1ccc2cc(C(=O)O)oc2c1 | CN(C)c1[c]cc2cc(C(=O)O)oc2c1 + [H] | 467 |
| tert-butyl | CC(C)(C)c1ccc2cc(C(=O)O)oc2c1 | CC(C)(C)c1[c]cc2cc(C(=O)O)oc2c1 + [H] | 469 |
| acetyl | CC(=O)c1ccc2cc(C(=O)O)oc2c1 | CC(=O)c1[c]cc2cc(C(=O)O)oc2c1 + [H] | 471 |
| isopropyl | CC(C)c1ccc2cc(C(=O)O)oc2c1 | CC(C)c1[c]cc2cc(C(=O)O)oc2c1 + [H] | 471 |
| cyclopropyl | O=C(O)c1cc2ccc(C3CC3)cc2o1 | O=C(O)c1cc2c[c]c(C3CC3)cc2o1 + [H] | 472 |
| vinyl | C=Cc1ccc2cc(C(=O)O)oc2c1 | C=Cc1[c]cc2cc(C(=O)O)oc2c1 + [H] | 472 |
| ethyl | CCc1ccc2cc(C(=O)O)oc2c1 | CCc1[c]cc2cc(C(=O)O)oc2c1 + [H] | 474 |
| aminomethyl | NCc1ccc2cc(C(=O)O)oc2c1 | NCc1[c]cc2cc(C(=O)O)oc2c1 + [H] | 474 |
| H | O=C(O)c1cc2ccccc2o1 | O=C(O)c1cc2c[c]ccc2o1 + [H] | 475 |
| mercapto | O=C(O)c1cc2ccc(S)cc2o1 | O=C(O)c1cc2c[c]c(S)cc2o1 + [H] | 475 |
| amino | Nc1ccc2cc(C(=O)O)oc2c1 | Nc1[c]cc2cc(C(=O)O)oc2c1 + [H] | 476 |
| methylthio | CSc1ccc2cc(C(=O)O)oc2c1 | CSc1[c]cc2cc(C(=O)O)oc2c1 + [H] | 477 |
| methoxy | COc1ccc2cc(C(=O)O)oc2c1 | COc1[c]cc2cc(C(=O)O)oc2c1 + [H] | 477 |
| hydroxy | O=C(O)c1cc2ccc(O)cc2o1 | O=C(O)c1cc2c[c]c(O)cc2o1 + [H] | 477 |
| hydroxymethyl | O=C(O)c1cc2ccc(CO)cc2o1 | O=C(O)c1cc2c[c]c(CO)cc2o1 + [H] | 478 |
| acetoxy | CC(=O)Oc1ccc2cc(C(=O)O)oc2c1 | CC(=O)Oc1[c]cc2cc(C(=O)O)oc2c1 + [H] | 479 |
| ethynyl | C#Cc1ccc2cc(C(=O)O)oc2c1 | C#Cc1[c]cc2cc(C(=O)O)oc2c1 + [H] | 480 |
| bromo | O=C(O)c1cc2ccc(Br)cc2o1 | O=C(O)c1cc2c[c]c(Br)cc2o1 + [H] | 480 |
| cyano | N#Cc1ccc2cc(C(=O)O)oc2c1 | N#Cc1[c]cc2cc(C(=O)O)oc2c1 + [H] | 482 |
| fluoro | O=C(O)c1cc2ccc(F)cc2o1 | O=C(O)c1cc2c[c]c(F)cc2o1 + [H] | 485 |